Calculated reaction enthalpies from bond strengths (gas phase, 298.15 K, bond dissociation enthalpies in kJ/mol, ±2 kJ/mol):

O=C(O)c1csc(F)n1 + ammonia (N) -> Nc1nc(C(=O)O)cs1 + hydrogen fluoride (F)
Broken: C-F in O=C(O)c1csc(F)n1 516.9, N-H in ammonia (N) 448.6
Formed: C-N in Nc1nc(C(=O)O)cs1 451.0, F-H in hydrogen fluoride (F) 570.3
ΔH = 965.5 - 1021.3 = -55.8 kJ/mol

methylthiocyclobutane (CSC1CCC1) + bromine (BrBr) -> hydrogen bromide (Br) + CSC1(Br)CCC1
Broken: H-C in methylthiocyclobutane (CSC1CCC1) 389.6, Br-Br in bromine (BrBr) 192.5
Formed: H-Br in hydrogen bromide (Br) 364.7, C-Br in CSC1(Br)CCC1 277.0
ΔH = 582.1 - 641.7 = -59.6 kJ/mol

NCc1ccon1 + bromine (BrBr) -> Brc1ccon1 + NCBr
Broken: C-C in NCc1ccon1 425.0, Br-Br in bromine (BrBr) 192.5
Formed: C-Br in Brc1ccon1 347.7, C-Br in NCBr 285.1
ΔH = 617.5 - 632.8 = -15.3 kJ/mol

NCc1nccc(F)n1 + hydrogen peroxide (OO) -> Oc1nccc(F)n1 + NCO
Broken: C-C in NCc1nccc(F)n1 401.2, O-O in hydrogen peroxide (OO) 209.5
Formed: C-O in Oc1nccc(F)n1 497.7, C-O in NCO 386.6
ΔH = 610.7 - 884.3 = -273.6 kJ/mol

CC(CO)CCC1CC1 + hydrogen fluoride (F) -> fluoromethylcyclopropane (FCC1CC1) + CC(C)CO
Broken: C-C in CC(CO)CCC1CC1 358.1, F-H in hydrogen fluoride (F) 570.3
Formed: C-F in fluoromethylcyclopropane (FCC1CC1) 461.6, C-H in CC(C)CO 424.8
ΔH = 928.4 - 886.4 = 42.0 kJ/mol